# Electron affinities of radicals, computed (gas phase, 298.15 K, from a machine-learned potential, ±0.4 kcal/mol)

radical          anion             electron affinity (kcal/mol)
C=C[N]C(C=C)C=C  C=C[N-]C(C=C)C=C  33.9
[O]OCC(F)F       [O-]OCC(F)F       42.3
[O]CC1CCN=N1     [O-]CC1CCN=N1     52.9